## Computed electron affinities of radicals (isolated molecules, 298.15 K, ±0.02 eV)

radical: anion; electron affinity (eV)
O=C1C=C(c2cccs2)C=C[N]1: O=c1cc(-c2cccs2)cc[n-]1; 2.898
O=C1C=C(B(O)O)C=C[N]1: O=c1cc(B(O)O)cc[n-]1; 2.899
O=C1C=C(Br)C=C[N]1: O=c1cc(Br)cc[n-]1; 3.118
O=C1C=C(C(F)(F)F)C=C[N]1: O=c1cc(C(F)(F)F)cc[n-]1; 3.226
[O]B(O)c1cc[nH]c(=O)c1: O=c1cc(B([O-])O)cc[nH]1; 3.604